## Geometry (calculated, gas phase, Å, at the energy minimum)

26
C9H15FO
C -1.40 -2.31 0.35
H -0.09 2.16 1.54
H 1.37 0.73 2.95
C 1.77 1.49 2.26
H -0.66 -2.60 1.10
H -1.39 0.40 0.74
H -2.22 -1.78 -2.20
H 1.50 0.23 -0.25
C -0.54 -0.02 0.20
C 0.37 -1.81 -1.32
C 1.45 2.98 0.30
H -1.56 -0.14 -2.33
H 2.37 2.68 -0.20
H -2.82 -0.50 -1.14
H 1.16 -2.08 -0.62
H 0.78 -1.08 -2.03
C -0.85 -1.25 -0.60
C -1.93 -0.90 -1.63
C 0.86 1.85 1.11
H -2.29 -1.95 0.88
C 0.63 0.61 0.28
O 2.87 1.97 2.43
H -1.69 -3.21 -0.20
F 0.54 3.37 -0.67
H 1.66 3.85 0.93
H 0.10 -2.70 -1.88
SMILES: CC(C)(C)/C=C/[C@@H](C=O)CF

48
C18H24N2O4
H 0.58 1.03 4.53
C -2.07 0.89 0.74
C -3.51 1.40 0.80
C -2.33 1.13 3.26
H -1.79 1.29 5.42
C 1.95 -3.27 -0.41
O 0.95 0.69 0.62
H 1.94 -0.72 -3.47
N -0.25 1.03 3.96
C 2.29 -0.89 -0.63
H -0.03 -0.21 -4.46
H -1.47 1.46 0.04
H -5.28 1.13 2.03
H 3.12 1.56 -1.75
C 1.18 1.07 -2.47
C 1.34 -2.78 -1.74
H 2.86 -3.84 -0.60
H 3.19 -2.08 0.98
H -1.70 0.89 -3.50
H -3.52 2.49 0.89
H 3.23 -0.95 -1.19
H 0.22 -1.09 -1.00
C -4.24 0.82 2.00
H 0.41 -3.28 -1.99
H 1.83 2.49 -1.00
C 1.14 -1.27 -1.55
C 2.17 0.54 -0.15
H -4.21 -0.28 1.96
H -4.05 1.14 -0.11
H 1.48 1.62 -3.38
O -0.18 1.39 -2.17
C 2.27 -2.00 0.41
H -2.07 -0.15 0.39
H 1.46 -1.81 1.12
C 1.08 0.76 1.95
C -0.21 0.91 2.60
O -3.68 1.26 3.24
C -1.01 0.41 -2.81
H 2.03 -2.95 -2.57
H 3.00 0.82 0.50
C 2.10 1.49 -1.34
O 2.14 0.72 2.55
H -1.57 -0.10 -2.02
C 1.13 -0.42 -2.81
N -0.16 -0.54 -3.51
H 1.28 -3.93 0.13
C -1.51 0.96 2.12
C -1.53 1.17 4.39
SMILES: O=C(O[C@@H]1C[C@@H]2OCN[C@@H]2[C@H]2CCC[C@@H]21)c1[nH]cc2c1CCCO2

48
C18H24N2O4
O -0.00 0.65 -0.25
H -0.25 -0.42 3.55
H 2.66 2.26 -4.67
C 1.64 -2.16 4.67
H 0.24 0.02 -2.85
C -0.08 2.59 -1.51
H -0.56 -3.49 1.38
C -0.62 -2.48 1.77
H -0.28 -2.78 4.46
H 1.43 -2.09 5.73
C 1.04 0.84 -4.69
N -0.38 3.92 -1.64
H 2.61 -2.61 4.51
H -3.76 -2.28 0.96
H -2.02 -1.56 3.17
H 0.04 0.78 -5.15
C 0.69 -0.78 3.10
C -0.35 1.95 -0.24
C -1.92 -1.63 -0.05
C -2.87 -1.68 1.16
H -2.45 -3.19 2.71
H -0.21 5.38 -3.20
C 0.46 3.27 -3.57
O -0.83 2.52 0.72
H 1.62 -0.00 -5.06
N 0.61 -2.92 3.98
C 0.99 0.07 1.89
H 0.25 -1.84 -0.13
O 0.88 3.28 -4.86
H 1.89 0.58 -2.73
H -2.15 -0.82 -0.74
H 1.89 -0.29 1.38
C 0.92 0.81 -3.17
H -0.77 4.46 -0.88
H -1.99 -2.57 -0.61
C 1.69 2.14 -5.15
H -3.22 -0.67 1.41
C -0.06 4.36 -2.88
C -0.22 -0.08 0.97
H 1.83 2.15 -6.23
H 1.46 -2.50 2.15
H -1.09 0.36 1.47
O 1.70 -0.83 4.09
C -0.53 -1.52 0.56
C 0.55 -2.23 2.69
C -2.04 -2.26 2.33
H 1.13 1.12 2.15
C 0.44 2.15 -2.71
SMILES: O=C(O[C@@H]1C[C@@H]2OCN[C@H]2[C@H]2CCC[C@H]21)c1[nH]cc2c1CCCO2